Calculated bond dissociation enthalpies of CCCCC(C)C1CC1 (gas phase, 298.15 K, from a machine-learned potential, ±2 kJ/mol)

bond	radicals formed	bond dissociation enthalpy (kJ/mol)
C-C	[CH2]CCC + C[CH]C1CC1	359.1
C-C	CCCC[CH]C1CC1 + [CH3]	362.7
C-C	[CH2]C + [CH2]CC(C)C1CC1	368.3
C-C	[CH2]CC + [CH2]C(C)C1CC1	371.1
C-C	[CH3] + [CH2]CCC(C)C1CC1	374.2
C-H	CCCC[C](C)C1CC1 + [H]	401.0
C-C	C[CH]CCCC + [CH]1CC1	406.0
C-H	CC[CH]CC(C)C1CC1 + [H]	413.1
C-H	C[CH]CCC(C)C1CC1 + [H]	413.2
C-H	CCC[CH]C(C)C1CC1 + [H]	414.1
C-H	[CH2]CCCC(C)C1CC1 + [H]	424.3
C-H	[CH2]C(CCCC)C1CC1 + [H]	425.5
C-H	CCCCC(C)[C]1CC1 + [H]	444.6
C-H	CCCCC(C)C1[CH]C1 + [H]	454.6